Isomers (computed, gas phase, 298.15 K):

**C11H16SSi (±0.01 eV)**

isomer,enthalpy above the lowest of these (eV)
C[Si](C)(C)/C=C/C=C/c1cccs1,0.000
C[Si](C)(C)/C=C\C=C\c1cccs1,0.063
C[Si](C)(C)/C=C/C=C\c1cccs1,0.127
C[Si](C)(C)/C=C\C=C/c1cccs1,0.215

**C12H11N (±0.01 eV)**

isomer,enthalpy above the lowest of these (eV)
C=C/C=C(\C)c1ccc(C#N)cc1,0.000
C=C/C=C(/C)c1ccc(C#N)cc1,0.017

**C8H10N2O4S (±0.03 eV)**

isomer,enthalpy above the lowest of these (eV)
Nc1cccc(S(=O)(=O)NCC(=O)O)c1,0.000
NC(=O)CNS(=O)(=O)c1cccc(O)c1,0.134
NCNS(=O)(=O)c1cccc(C(=O)O)c1,0.135
CS(=O)(=O)c1cc(CN)nc(C(=O)O)c1,0.303
NS(=O)(=O)[C@@H](/C=N/O)Oc1ccccc1,2.730
Cc1cccc(S(=O)(=O)NC[N+](=O)[O-])c1,3.200
CCNS(=O)(=O)c1cccc([N+](=O)[O-])c1,3.376
CS(=O)(=O)c1ccc([N+](=O)[O-])cc1CN,3.521

**C3H9BN2O2 (±0.008 eV)**

isomer,enthalpy above the lowest of these (eV)
NC[N@@]1C[C@@H]1B(O)O,0.000
NC[N@@]1C[C@H]1B(O)O,0.075

**C6H10O3 (±0.018 eV)**

isomer,enthalpy above the lowest of these (eV)
C=C(C)[C@@H](O)[C@H](O)C=O,0.000
O=C[C@@H](O)[C@H](O)C1CC1,0.333
C#C[C@@H](O)[C@H](O)CCO,1.139

**C13H12ClNS (±0.011 eV)**

isomer,enthalpy above the lowest of these (eV)
C/N=C(\Cc1ccc(Cl)cc1)c1cccs1,0.000
C/N=C(/Cc1ccc(Cl)cc1)c1cccs1,0.060

**C11H17N3O (±0.011 eV)**

isomer,enthalpy above the lowest of these (eV)
CO/C(Cc1ccncc1)=N/CN(C)C,0.000
CO/C(Cc1ccncc1)=N\CN(C)C,0.171

**C11H14N2S (±0.01 eV)**

isomer,enthalpy above the lowest of these (eV)
c1cc2c(cn1)S[C@@H]1NCCC[C@H]1C2,0.000
c1cc2c(cn1)S[C@@H]1NCCC[C@@H]1C2,0.000